Bond dissociation enthalpies, computed (gas phase, 298.15 K, some bonds left out, ±0.02 eV)

**CSC1COC(C)C1**

| bond | radicals formed | bond dissociation enthalpy (eV) |
| --- | --- | --- |
| C-H | [CH2]C1CC(SC)CO1 + [H] | 4.453 |
| C-H | CSC1[CH]C(C)OC1 + [H] | 4.233 |
| C-H | [CH2]SC1COC(C)C1 + [H] | 4.062 |
| C-H | CSC1CO[C](C)C1 + [H] | 4.051 |
| C-H | CS[C]1COC(C)C1 + [H] | 3.986 |
| C-C | CSC1C[CH]OC1 + [CH3] | 3.769 |
| C-S | [CH3] + CC1CC([S])CO1 | 3.225 |
| C-S | C[S] + CC1C[CH]CO1 | 3.079 |

**CSC1COC(CO)C1**

| bond | radicals formed | bond dissociation enthalpy (eV) |
| --- | --- | --- |
| O-H | CSC1COC(C[O])C1 + [H] | 4.645 |
| C-H | CSC1[CH]C(CO)OC1 + [H] | 4.242 |
| C-O | [CH2]C1CC(SC)CO1 + [OH] | 4.186 |
| C-H | CSC1COC([CH]O)C1 + [H] | 4.085 |
| C-H | [CH2]SC1COC(CO)C1 + [H] | 4.063 |
| C-H | CSC1CO[C](CO)C1 + [H] | 4.052 |
| C-H | CSC1[CH]OC(CO)C1 + [H] | 4.042 |
| C-H | CS[C]1COC(CO)C1 + [H] | 3.990 |
| C-C | CSC1C[CH]OC1 + [CH2]O | 3.682 |
| C-S | [CH3] + OCC1CC([S])CO1 | 3.212 |
| C-S | C[S] + OCC1C[CH]CO1 | 3.079 |

**CSC1COC(Cl)C1**

| bond | radicals formed | bond dissociation enthalpy (eV) |
| --- | --- | --- |
| C-H | CSC1CO[C](Cl)C1 + [H] | 4.188 |
| C-H | CSC1[CH]C(Cl)OC1 + [H] | 4.183 |
| C-H | CSC1[CH]OC(Cl)C1 + [H] | 4.130 |
| C-H | [CH2]SC1COC(Cl)C1 + [H] | 4.072 |
| C-H | CS[C]1COC(Cl)C1 + [H] | 3.987 |
| C-Cl | CSC1C[CH]OC1 + [Cl] | 3.623 |
| C-S | [CH3] + [S]C1COC(Cl)C1 | 3.221 |
| C-S | C[S] + ClC1C[CH]CO1 | 3.062 |